A relaxed molecule: calculated positions (Å); atoms in the order of the SMILES, hydrogens last

N#Cc1ccc(CN=[N+]=[N-])cc1:

Positions:
N1 -2.212 3.927 1.166
C2 -1.660 2.976 0.802
C3 -0.978 1.799 0.347
C4 0.408 1.714 0.456
C5 1.061 0.572 0.008
C6 0.345 -0.481 -0.553
C7 1.048 -1.729 -1.008
N8 0.772 -2.886 -0.125
N9 1.092 -2.689 1.052
N10 1.341 -2.613 2.155
C11 -1.045 -0.387 -0.652
C12 -1.708 0.744 -0.208
H13 0.964 2.533 0.889
H14 2.137 0.505 0.090
H15 2.124 -1.558 -1.070
H16 0.696 -2.039 -1.987
H17 -1.606 -1.209 -1.077
H18 -2.782 0.821 -0.286